Calculated bond dissociation enthalpies (gas phase, 298.15 K, ±2 kJ/mol)

C1COc2nn[nH]c2C1

bond: radicals formed; bond dissociation enthalpy (kJ/mol)
- C-H: [CH]1CCOc2nn[nH]c21 + [H] (hydrogen atom); 361
- N-H: C1COC2=C(C1)[N]N=N2 + [H] (hydrogen atom); 389
- C-H: [CH]1CCc2[nH]nnc2O1 + [H] (hydrogen atom); 403
- C-H: [CH]1COc2nn[nH]c2C1 + [H] (hydrogen atom); 421

NC1(C=Nc2nnc[nH]2)CCCCC1

- C-N: [NH2] (amino radical) + C(=Nc1nnc[nH]1)[C]1CCCCC1; 289
- C-C: N[C]1CCCCC1 + [CH]=Nc1nnc[nH]1; 371
- N-H: NC1(C=NC2=NN=C[N]2)CCCCC1 + [H] (hydrogen atom); 412
- C-H: NC1(C=Nc2nnc[nH]2)CC[CH]CC1 + [H] (hydrogen atom); 414
- C-H: NC1(C=Nc2nnc[nH]2)C[CH]CCC1 + [H] (hydrogen atom); 417
- C-N: [N]=CC1(N)CCCCC1 + [c]1nnc[nH]1; 420
- C-H: NC1(C=Nc2nnc[nH]2)[CH]CCCC1 + [H] (hydrogen atom); 421
- C-H: NC1([C]=Nc2nnc[nH]2)CCCCC1 + [H] (hydrogen atom); 422
- N-H: [NH]C1(C=Nc2nnc[nH]2)CCCCC1 + [H] (hydrogen atom); 424
- C-H: NC1(C=Nc2nn[c][nH]2)CCCCC1 + [H] (hydrogen atom); 496

NC(=O)c1ccccc1C(N)=O

- C-C: N[C]=O + NC(=O)c1[c]cccc1; 408
- C-N: [NH2] (amino radical) + NC(=O)c1ccccc1[C]=O; 416
- C-H: NC(=O)c1[c]cccc1C(N)=O + [H] (hydrogen atom); 469
- C-H: NC(=O)c1c[c]ccc1C(N)=O + [H] (hydrogen atom); 473
- N-H: [NH]C(=O)c1ccccc1C(N)=O + [H] (hydrogen atom); 475